# Tautomers (calculated, gas phase, 298.15 K, from a machine-learned potential, ±3 kJ/mol)

{"tautomer_a": "CC(C)(C)C1CCC(C2CC2)C(C(=O)O)C1", "tautomer_b": "CC(C)(C)C1CCC(C2CC2)C(=C(O)O)C1", "delta_h_a_to_b_kj_per_mol": 114.5, "delta_g_a_to_b_kj_per_mol": 111.1}